Computed isomers (isolated molecules, 298.15 K)

C11H11ClO2 (±0.01 eV)

isomer	relative enthalpy (eV)
C=CO[C@H](/C=C\O)c1ccc(Cl)cc1	0.000
C=CO[C@H](/C=C/O)c1ccc(Cl)cc1	0.061

C12H18N3O3P (±0.013 eV)

isomer	relative enthalpy (eV)
CC[C@H](C(C)=O)c1nonc1C[C@H](OC#N)P(C)C	0.000
CC[C@H](C(C)=O)c1nonc1C[C@@H](OC#N)P(C)C	0.024

C13H15N3S (±0.03 eV)

isomer	relative enthalpy (eV)
C(=C\[C@H]1CCCNC1)/c1ncc2ccsc2n1	0.000
c1ccc(CN[C@H]2CCCc3snnc32)cc1	0.383
c1cc2cnncc2nc1SCC1CCCC1	0.440